## Computed geometry (gas phase, Å, at the energy minimum)

38
C12H22N4
H 1.151 3.721 1.543
H -1.106 2.181 -0.838
C 3.452 0.059 -0.825
H 2.319 -2.084 -1.569
C -2.226 -1.819 0.471
H -4.060 -0.753 -0.245
H -2.103 1.422 0.405
H 0.441 -1.264 1.157
H 1.485 -0.798 -2.463
C 1.742 1.863 0.633
C 1.208 0.833 -0.364
H -1.579 -1.631 2.488
C -0.226 0.422 0.019
C -3.343 -1.554 -0.290
C -1.718 -3.015 -0.087
C 1.606 -1.267 -1.473
N 2.094 -0.327 -0.475
N -3.439 -2.546 -1.207
H 1.143 1.334 -1.352
H 3.917 0.622 -0.021
N -2.457 -3.453 -1.102
C -1.655 -1.011 1.593
H 0.069 0.143 2.134
H -0.652 -0.153 -0.807
H 1.897 1.384 1.600
H -1.155 3.337 1.329
H 4.043 -0.840 -0.985
C -1.077 1.683 0.145
H -2.345 -0.203 1.843
C 0.782 3.034 0.782
H 3.491 0.663 -1.746
C -0.267 -0.443 1.278
H -4.142 -2.667 -1.911
N -0.535 2.554 1.176
H 0.650 -1.693 -1.178
H 0.745 3.583 -0.173
H 2.701 2.256 0.298
H -0.848 -3.575 0.214
SMILES: CN(C)[C@@H]1CCNC[C@@H]1CCc1cn[nH]c1

38
C12H22N4
H 1.976 -1.745 -2.283
N 0.755 -3.418 -2.045
H -1.145 -1.242 -0.619
H 1.831 3.211 -1.542
C -0.688 1.176 0.506
H -1.341 1.564 -1.518
H 0.034 3.809 0.005
C -2.842 0.696 1.502
C 2.219 -1.378 0.710
C -1.155 2.127 -0.602
H -0.256 -4.846 -1.022
H 0.400 -0.839 1.722
H -0.422 3.830 -1.705
H -2.553 1.373 2.306
H 3.028 -0.894 0.158
C 0.778 -3.460 0.204
H 1.807 2.291 0.731
H 1.719 0.290 1.990
C 1.501 -2.416 -1.586
H 0.545 -0.007 -0.784
C -2.026 -0.762 -0.196
C 0.671 0.574 0.134
H -2.087 2.617 -0.312
N 1.140 2.521 -1.279
H -3.488 1.248 0.803
C 1.557 -2.387 -0.176
H 0.516 -3.844 1.175
H -0.536 1.773 1.415
N 0.327 -4.036 -0.933
H 2.612 1.287 -0.483
N -1.656 0.142 0.880
H -2.666 -1.543 0.215
H -3.434 -0.112 1.930
C 1.229 -0.329 1.231
H -2.580 -0.271 -1.008
C -0.099 3.181 -0.891
H 2.684 -1.883 1.558
C 1.647 1.702 -0.188
SMILES: CN(C)[C@@H]1CCNC[C@H]1CCc1cn[nH]c1

25
C12H9N3S
C -0.739 1.453 1.440
C 0.078 -1.803 -2.266
C 0.106 0.827 -1.329
N 1.445 1.383 2.601
N 2.360 3.307 1.406
C 0.492 -0.786 -3.087
C -0.761 -2.589 -0.084
N 1.148 3.034 1.040
H 0.835 1.341 -3.259
S 2.823 2.222 2.561
H -0.765 -3.602 -0.464
C -0.337 -1.541 -0.938
H -1.215 2.154 0.755
H 0.132 1.851 -0.984
C -0.326 -0.205 -0.455
H -1.301 1.467 2.373
C -0.748 0.050 0.884
C 0.506 0.542 -2.610
H -1.480 -3.122 1.849
C -1.158 -2.322 1.198
C 0.646 1.952 1.716
H 0.809 -0.997 -4.098
C -1.149 -0.995 1.679
H 0.063 -2.824 -2.622
H -1.463 -0.797 2.696
SMILES: c1ccc2c(Cc3nnsn3)cccc2c1

17
C6H7NO3
H -0.016 1.744 0.135
C 1.584 -0.922 -1.079
O 2.683 -1.226 -1.449
H -2.714 0.340 0.801
O 0.969 0.411 2.130
N 0.519 -0.307 -1.669
C 0.789 -1.067 0.246
H -1.245 -0.963 -0.648
H -2.231 2.053 1.259
H 0.376 0.027 -2.607
O -1.920 1.523 -0.780
C -2.088 1.203 0.606
C -0.364 -0.339 -0.496
C 1.444 -0.469 1.454
C -0.799 1.018 -0.042
H 0.585 -2.120 0.447
H 2.428 -0.904 1.693
SMILES: O=C[C@@H]1C(=O)N[C@@H]1[C@@H]1CO1

17
C6H7NO3
O 1.683 -2.551 -1.135
C 0.361 0.282 -0.058
C 1.168 -1.537 -0.753
O -0.334 2.513 -0.844
N 1.409 -0.212 -0.961
C -1.388 2.150 0.052
H -1.156 2.275 1.102
C 0.133 -1.717 1.586
H 0.021 -2.807 1.689
H -0.975 -1.508 -0.235
C -0.022 -1.191 0.189
H -1.147 0.708 -1.596
H -2.378 2.453 -0.262
O 0.381 -1.021 2.540
H 2.166 0.258 -1.431
C -0.674 1.133 -0.715
H 0.753 0.773 0.832
SMILES: O=C[C@@H]1C(=O)N[C@H]1[C@H]1CO1